## Reaction energies (computed, gas phase, 298.15 K, ±0.03 eV)

reaction: reaction enthalpy (eV)
- CC(=O)OCS(=O)(=O)O + methane (C) ⇌ ethane (CC) + O=COCS(=O)(=O)O: 0.502
- CC(=O)OCS(=O)(=O)O + chlorine (ClCl) ⇌ O=C(CCl)OCS(=O)(=O)O + hydrogen chloride (Cl): -0.936
- CC(=O)OCS(=O)(=O)O + chlorine (ClCl) ⇌ CC(=O)OC(Cl)S(=O)(=O)O + hydrogen chloride (Cl): -1.023
- CC(=O)OCS(=O)(=O)O + water (O) ⇌ acetic acid (CC(=O)O) + O=S(=O)(O)CO: 0.104
- CC(C)(C)CS(=O)(=O)O + chlorine (ClCl) ⇌ CC(C)(C)C(Cl)S(=O)(=O)O + hydrogen chloride (Cl): -1.084
- CC(C)(C)CS(=O)(=O)O + chlorine (ClCl) ⇌ CC(C)(CCl)CS(=O)(=O)O + hydrogen chloride (Cl): -1.261
- CC(C)(C)CS(=O)(=O)O + methane (C) ⇌ isobutane (CC(C)C) + CCS(=O)(=O)O: 0.138
- CC(C)CS(=O)(=O)O + chlorine (ClCl) ⇌ CC(C)(Cl)CS(=O)(=O)O + hydrogen chloride (Cl): -1.356
- CC(C)CS(=O)(=O)O + chlorine (ClCl) ⇌ CC(C)C(Cl)S(=O)(=O)O + hydrogen chloride (Cl): -1.124
- CC(C)CS(=O)(=O)O + methane (C) ⇌ isobutane (CC(C)C) + CS(=O)(=O)O: 0.123
- CC(C)CS(=O)(=O)O + methane (C) ⇌ ethane (CC) + CCCS(=O)(=O)O: 0.164
- CCCS(=O)(=O)O + chlorine (ClCl) ⇌ O=S(=O)(O)CCCCl + hydrogen chloride (Cl): -1.233
- CCCS(=O)(=O)O + methane (C) ⇌ ethane (CC) + CCS(=O)(=O)O: 0.111
- CCCS(=O)(=O)O + chlorine (ClCl) ⇌ CC(Cl)CS(=O)(=O)O + hydrogen chloride (Cl): -1.312
- CN(C)CS(=O)(=O)O + chlorine (ClCl) ⇌ CN(CCl)CS(=O)(=O)O + hydrogen chloride (Cl): -1.522
- CN(C)CS(=O)(=O)O + chlorine (ClCl) ⇌ CN(C)C(Cl)S(=O)(=O)O + hydrogen chloride (Cl): -1.259
- COC(=O)CS(=O)(=O)O + chlorine (ClCl) ⇌ COC(=O)C(Cl)S(=O)(=O)O + hydrogen chloride (Cl): -0.893
- COC(=O)CS(=O)(=O)O + methane (C) ⇌ CCS(=O)(=O)O + methyl formate (COC=O): 0.323
- COC(=O)CS(=O)(=O)O + chlorine (ClCl) ⇌ O=C(CS(=O)(=O)O)OCCl + hydrogen chloride (Cl): -1.082
- COC(=O)CS(=O)(=O)O + methane (C) ⇌ methyl acetate (COC(C)=O) + CS(=O)(=O)O: 0.057
- COCCS(=O)(=O)O + chlorine (ClCl) ⇌ COC(Cl)CS(=O)(=O)O + hydrogen chloride (Cl): -1.366
- COCCS(=O)(=O)O + chlorine (ClCl) ⇌ O=S(=O)(O)CCOCCl + hydrogen chloride (Cl): -1.309
- COCCS(=O)(=O)O + methane (C) ⇌ CCOC + CS(=O)(=O)O: 0.246
- COCCS(=O)(=O)O + methane (C) ⇌ CCS(=O)(=O)O + dimethyl ether (COC): 0.340
- COc1ccc(CS(=O)(=O)O)cc1 + methane (C) ⇌ COc1ccc(C)cc1 + CS(=O)(=O)O: 0.188
- COc1ccc(CS(=O)(=O)O)cc1 + nitric acid (O[N+](=O)[O-]) ⇌ COc1ccc(CS(=O)(=O)O)cc1[N+](=O)[O-] + water (O): -1.028
- COc1ccc(CS(=O)(=O)O)cc1 + chlorine (ClCl) ⇌ COc1ccc(C(Cl)S(=O)(=O)O)cc1 + hydrogen chloride (Cl): -1.035
- COc1ccc(CS(=O)(=O)O)cc1 + chlorine (ClCl) ⇌ COc1ccc(CS(=O)(=O)O)cc1Cl + hydrogen chloride (Cl): -1.177
- CS(=O)(=O)O + chlorine (ClCl) ⇌ O=S(=O)(O)CCl + hydrogen chloride (Cl): -0.966
- Cc1ccc(CS(=O)(=O)O)cc1 + chlorine (ClCl) ⇌ Cc1ccc(CS(=O)(=O)O)cc1Cl + hydrogen chloride (Cl): -1.287
- Cc1ccc(CS(=O)(=O)O)cc1 + chlorine (ClCl) ⇌ Cc1ccc(C(Cl)S(=O)(=O)O)cc1 + hydrogen chloride (Cl): -1.028
- Cc1ccc(CS(=O)(=O)O)cc1 + nitric acid (O[N+](=O)[O-]) ⇌ Cc1ccc(CS(=O)(=O)O)cc1[N+](=O)[O-] + water (O): -1.191
- Cc1ccc(CS(=O)(=O)O)cc1 + nitric acid (O[N+](=O)[O-]) ⇌ Cc1ccc(CS(=O)(=O)O)c([N+](=O)[O-])c1 + water (O): -1.222
- N#CCS(=O)(=O)O + water (O) ⇌ NC(=O)CS(=O)(=O)O: -1.106
- N#CCS(=O)(=O)O + chlorine (ClCl) ⇌ N#CC(Cl)S(=O)(=O)O + hydrogen chloride (Cl): -0.789
- N#CCS(=O)(=O)O + methane (C) ⇌ acetonitrile (CC#N) + CS(=O)(=O)O: -0.241
- N#CCS(=O)(=O)O + methane (C) ⇌ hydrogen cyanide (C#N) + CCS(=O)(=O)O: 0.066
- N#Cc1ccc(CS(=O)(=O)O)cc1 + water (O) ⇌ NC(=O)c1ccc(CS(=O)(=O)O)cc1: -0.782
- N#Cc1ccc(CS(=O)(=O)O)cc1 + methane (C) ⇌ CS(=O)(=O)O + Cc1ccc(C#N)cc1: 0.070
- N#Cc1ccc(CS(=O)(=O)O)cc1 + methane (C) ⇌ hydrogen cyanide (C#N) + Cc1ccc(CS(=O)(=O)O)cc1: 0.322
- N#Cc1ccc(CS(=O)(=O)O)cc1 + nitric acid (O[N+](=O)[O-]) ⇌ N#Cc1ccc(CS(=O)(=O)O)c([N+](=O)[O-])c1 + water (O): -1.084